Relaxed molecules, computed positions (nm). Atoms in the order of the SMILES, hydrogens last

atom x y z
C1 -0.0187 -0.3453 -0.4701
O2 -0.0806 -0.2190 -0.4548
C3 -0.0374 -0.1507 -0.3413
C4 0.1015 -0.0914 -0.3603
O5 0.1689 -0.1040 -0.4581
O6 0.1521 -0.0173 -0.2569
N7 0.0649 -0.0114 -0.1456
C8 0.1183 0.0609 -0.0547
C9 0.0506 0.0834 0.0724
C10 0.1124 0.1623 0.1687
C11 0.0524 0.1866 0.2921
C12 -0.0720 0.1306 0.3191
O13 -0.1401 0.1469 0.4349
C14 -0.0799 0.2281 0.5342
C15 -0.1354 0.0510 0.2227
C16 -0.0750 0.0278 0.1012
H17 -0.0655 -0.3931 -0.5556
H18 -0.0348 -0.4070 -0.3811
H19 0.0883 -0.3351 -0.4885
H20 -0.0366 -0.2147 -0.2525
H21 -0.1073 -0.0697 -0.3220
H22 0.2156 0.1063 -0.0713
H23 0.2093 0.2059 0.1478
H24 0.1031 0.2481 0.3647
H25 -0.0651 0.3299 0.4978
H26 -0.1489 0.2290 0.6178
H27 0.0158 0.1866 0.5663
H28 -0.2320 0.0090 0.2464
H29 -0.1240 -0.0336 0.0269

Bonds of each atom but hydrogen, with their lengths:
C1: O2 0.1415, H17 0.1086, H18 0.1095, H19 0.1090
O2: C1 0.1415, C3 0.1393
C3: O2 0.1393, C4 0.1522, H20 0.1095, H21 0.1087
C4: C3 0.1522, O5 0.1194, O6 0.1369
O5: C4 0.1194
O6: C4 0.1369, N7 0.1415
N7: O6 0.1415, C8 0.1278
C8: N7 0.1278, C9 0.1458, H22 0.1086
C9: C8 0.1458, C10 0.1390, C16 0.1403
C10: C9 0.1390, C11 0.1393, H23 0.1083
C11: C10 0.1393, C12 0.1391, H24 0.1078
C12: C11 0.1391, O13 0.1353, C15 0.1402
O13: C12 0.1353, C14 0.1417
C14: O13 0.1417, H25 0.1091, H26 0.1084, H27 0.1091
C15: C12 0.1402, C16 0.1377, H28 0.1080
C16: C9 0.1403, C15 0.1377, H29 0.1081

Double bonds: C4=O5, N7=C8
Aromatic bonds: C9:C10, C9:C16, C10:C11, C11:C12, C12:C15, C15:C16

N7=C8 E: O6 and C9 on opposite sides

SMILES: COCC(=O)O/N=C/c1ccc(OC)cc1

---

atom x y z
C1 0.1631 -0.3178 0.1440
O2 0.1016 -0.2786 0.0214
C3 0.1128 -0.1480 -0.0107
C4 0.0380 -0.1198 -0.1376
C5 -0.1137 -0.1154 -0.1131
N6 -0.1935 -0.0850 -0.2309
N7 0.1762 -0.0687 0.0656
C8 0.1844 0.0720 0.0280
C9 0.0543 0.1459 0.0481
C10 0.0034 0.2296 -0.0507
C11 -0.1178 0.2961 -0.0336
C12 -0.1867 0.2772 0.0845
F13 -0.3039 0.3404 0.1022
C14 -0.1392 0.1951 0.1853
C15 -0.0182 0.1297 0.1663
H16 0.1438 -0.4241 0.1531
H17 0.2700 -0.2979 0.1410
H18 0.1199 -0.2632 0.2276
H19 0.0703 -0.0250 -0.1802
H20 0.0602 -0.1990 -0.2092
H21 -0.1458 -0.2116 -0.0733
H22 -0.1358 -0.0402 -0.0373
H23 -0.1746 -0.1510 -0.3051
H24 -0.1707 0.0070 -0.2661
H25 0.2618 0.1169 0.0904
H26 0.2168 0.0845 -0.0758
H27 0.0584 0.2428 -0.1430
H28 -0.1585 0.3608 -0.1098
H29 -0.1965 0.1832 0.2760
H30 0.0199 0.0639 0.2432

Bonds of each atom but hydrogen, with their lengths:
C1: O2 0.1427, H16 0.1084, H17 0.1088, H18 0.1088
O2: C1 0.1427, C3 0.1350
C3: O2 0.1350, C4 0.1500, N7 0.1270
C4: C3 0.1500, C5 0.1537, H19 0.1088, H20 0.1091
C5: C4 0.1537, N6 0.1455, H21 0.1089, H22 0.1090
N6: C5 0.1455, H23 0.1011, H24 0.1011
N7: C3 0.1270, C8 0.1459
C8: N7 0.1459, C9 0.1510, H25 0.1091, H26 0.1095
C9: C8 0.1510, C10 0.1391, C15 0.1396
C10: C9 0.1391, C11 0.1393, H27 0.1083
C11: C10 0.1393, C12 0.1380, H28 0.1079
C12: C11 0.1380, F13 0.1343, C14 0.1384
F13: C12 0.1343
C14: C12 0.1384, C15 0.1388, H29 0.1079
C15: C9 0.1396, C14 0.1388, H30 0.1081

Double bond: C3=N7
Aromatic bonds: C9:C10, C9:C15, C10:C11, C11:C12, C12:C14, C14:C15

C3=N7 E: O2 and C8 on opposite sides

SMILES: CO/C(CCN)=N/Cc1ccc(F)cc1

---

atom x y z
O1 -0.0401 0.0741 -0.2275
C2 -0.0153 -0.0138 -0.1487
C3 -0.0179 -0.1630 -0.1786
C4 0.0404 -0.2284 -0.0534
C5 0.0003 -0.1324 0.0592
C6 0.0213 0.0064 -0.0015
C7 -0.0521 0.1195 0.0639
C8 0.0087 0.1874 0.1837
C9 0.0004 0.2591 0.0517
H10 0.0342 -0.1847 -0.2717
H11 -0.1226 -0.1908 -0.1924
H12 0.1492 -0.2326 -0.0608
H13 0.0044 -0.3298 -0.0376
H14 0.0570 -0.1473 0.1508
H15 -0.1055 -0.1455 0.0832
H16 0.1287 0.0289 -0.0010
H17 -0.1599 0.1090 0.0643
H18 -0.0570 0.2192 0.2630
H19 0.1057 0.1526 0.2163
H20 0.0916 0.2728 -0.0045
H21 -0.0710 0.3394 0.0417

Bonds of each atom but hydrogen, with their lengths:
O1: C2 0.1206
C2: O1 0.1206, C3 0.1522, C6 0.1530
C3: C2 0.1522, C4 0.1528, H10 0.1089, H11 0.1092
C4: C3 0.1528, C5 0.1533, H12 0.1091, H13 0.1088
C5: C4 0.1533, C6 0.1529, H14 0.1088, H15 0.1093
C6: C2 0.1530, C5 0.1529, C7 0.1499, H16 0.1097
C7: C6 0.1499, C8 0.1505, C9 0.1496, H17 0.1083
C8: C7 0.1505, C9 0.1504, H18 0.1078, H19 0.1081
C9: C7 0.1496, C8 0.1504, H20 0.1080, H21 0.1079

Double bond: O1=C2

SMILES: O=C1CCC[C@@H]1C1CC1

---

atom x y z
O1 0.3295 -0.0800 -0.1021
C2 0.3687 -0.0061 0.0136
C3 0.2545 0.0806 0.0653
C4 0.2109 0.1790 -0.0389
C5 0.1034 0.1684 -0.1175
C6 0.0014 0.0573 -0.1137
O7 0.0501 -0.0642 -0.1618
O8 -0.0459 0.0476 0.0198
C9 -0.1642 -0.0184 0.0402
C10 -0.2227 0.0010 0.1652
C11 -0.3430 -0.0607 0.1957
C12 -0.4062 -0.1420 0.1019
C13 -0.3469 -0.1612 -0.0221
C14 -0.2255 -0.1006 -0.0541
H15 0.3366 -0.0217 -0.1781
H16 0.3966 -0.0799 0.0884
H17 0.4567 0.0544 -0.0089
H18 0.1716 0.0167 0.0948
H19 0.2890 0.1334 0.1545
H20 0.2766 0.2639 -0.0551
H21 0.0862 0.2444 -0.1926
H22 -0.0833 0.0825 -0.1777
H23 0.1393 -0.0796 -0.1271
H24 -0.1728 0.0653 0.2363
H25 -0.3879 -0.0448 0.2927
H26 -0.5000 -0.1900 0.1256
H27 -0.3942 -0.2252 -0.0952
H28 -0.1786 -0.1200 -0.1492

Bonds of each atom but hydrogen, with their lengths:
O1: C2 0.1428, H15 0.0960
C2: O1 0.1428, C3 0.1524, H16 0.1087, H17 0.1091
C3: C2 0.1524, C4 0.1498, H18 0.1087, H19 0.1092
C4: C3 0.1498, C5 0.1336, H20 0.1086
C5: C4 0.1336, C6 0.1509, H21 0.1082
C6: C5 0.1509, O7 0.1395, O8 0.1420, H22 0.1091
O7: C6 0.1395, H23 0.0969
O8: C6 0.1420, C9 0.1370
C9: O8 0.1370, C10 0.1394, C14 0.1393
C10: C9 0.1394, C11 0.1386, H24 0.1081
C11: C10 0.1386, C12 0.1393, H25 0.1081
C12: C11 0.1393, C13 0.1388, H26 0.1080
C13: C12 0.1388, C14 0.1394, H27 0.1081
C14: C9 0.1393, C13 0.1394, H28 0.1078

Double bond: C4=C5
Aromatic bonds: C9:C10, C9:C14, C10:C11, C11:C12, C12:C13, C13:C14

C6 [C@@H]: H22, O7, O8 clockwise seen from C5
C4=C5 Z: C3 and C6 on the same side

SMILES: OCC/C=C\[C@@H](O)Oc1ccccc1

---

atom x y z
Cl1 -0.0034 0.3853 0.0235
C2 0.0060 0.2298 0.1119
C3 0.1442 0.1719 0.0999
N4 0.1867 0.0937 0.0093
C5 0.0949 0.0573 -0.0986
C6 0.0082 -0.0605 -0.0620
C7 -0.1228 -0.0694 -0.1076
C8 -0.1992 -0.1804 -0.0736
N9 -0.1543 -0.2812 0.0016
C10 -0.0282 -0.2718 0.0449
C11 0.0561 -0.1652 0.0164
H12 -0.0698 0.1644 0.0702
H13 -0.0177 0.2515 0.2155
H14 0.2147 0.2001 0.1776
H15 0.0316 0.1411 -0.1289
H16 0.1563 0.0305 -0.1845
H17 -0.1657 0.0092 -0.1685
H18 -0.3015 -0.1887 -0.1080
H19 0.0071 -0.3542 0.1055
H20 0.1569 -0.1634 0.0552

Bonds of each atom but hydrogen, with their lengths:
Cl1: C2 0.1791
C2: Cl1 0.1791, C3 0.1503, H12 0.1085, H13 0.1085
C3: C2 0.1503, N4 0.1270, H14 0.1086
N4: C3 0.1270, C5 0.1463
C5: N4 0.1463, C6 0.1508, H15 0.1093, H16 0.1089
C6: C5 0.1508, C7 0.1390, C11 0.1393
C7: C6 0.1390, C8 0.1390, H17 0.1083
C8: C7 0.1390, N9 0.1335, H18 0.1082
N9: C8 0.1335, C10 0.1337
C10: N9 0.1337, C11 0.1389, H19 0.1082
C11: C6 0.1393, C10 0.1389, H20 0.1080

Double bond: C3=N4
Aromatic bonds: C6:C7, C6:C11, C7:C8, C8:N9, N9:C10, C10:C11

C3=N4 Z: C2 and C5 on the same side

SMILES: ClC/C=N\Cc1ccncc1

---

atom x y z
C1 0.0767 0.4561 -0.0391
C2 0.0520 0.3246 -0.0509
C3 0.0060 0.2647 -0.1805
C4 0.0696 0.2371 0.0643
C5 0.0490 0.1040 0.0641
C6 0.0712 0.0218 0.1811
C7 0.0483 -0.1107 0.1922
C8 -0.0119 -0.1990 0.0914
C9 0.0394 -0.3282 0.0746
C10 -0.0140 -0.4146 -0.0201
C11 -0.1213 -0.3741 -0.0988
C12 -0.1753 -0.2472 -0.0811
C13 -0.1213 -0.1605 0.0131
H14 0.0642 0.5233 -0.1228
H15 0.1098 0.4983 0.0547
H16 0.0767 0.1896 -0.2161
H17 -0.0039 0.3415 -0.2568
H18 -0.0904 0.2152 -0.1686
H19 0.1016 0.2849 0.1563
H20 0.0177 0.0548 -0.0271
H21 0.1149 0.0721 0.2667
H22 0.0797 -0.1593 0.2839
H23 0.1227 -0.3601 0.1359
H24 0.0281 -0.5134 -0.0325
H25 -0.1633 -0.4414 -0.1722
H26 -0.2601 -0.2159 -0.1403
H27 -0.1660 -0.0633 0.0285

Bonds of each atom but hydrogen, with their lengths:
C1: C2 0.1343, H14 0.1081, H15 0.1081
C2: C1 0.1343, C3 0.1500, C4 0.1457
C3: C2 0.1500, H16 0.1091, H17 0.1087, H18 0.1090
C4: C2 0.1457, C5 0.1347, H19 0.1085
C5: C4 0.1347, C6 0.1447, H20 0.1082
C6: C5 0.1447, C7 0.1349, H21 0.1085
C7: C6 0.1349, C8 0.1469, H22 0.1084
C8: C7 0.1469, C9 0.1400, C13 0.1399
C9: C8 0.1400, C10 0.1389, H23 0.1082
C10: C9 0.1389, C11 0.1391, H24 0.1081
C11: C10 0.1391, C12 0.1390, H25 0.1081
C12: C11 0.1390, C13 0.1389, H26 0.1081
C13: C8 0.1399, C12 0.1389, H27 0.1081

Double bonds: C1=C2, C4=C5, C6=C7
Aromatic bonds: C8:C9, C8:C13, C9:C10, C10:C11, C11:C12, C12:C13

C4=C5 E: C2 and C6 on opposite sides
C6=C7 Z: C5 and C8 on the same side

SMILES: C=C(C)/C=C/C=C\c1ccccc1

---

atom x y z
C1 -0.0517 0.1411 0.1351
C2 0.0243 0.0472 0.0785
C3 0.1721 0.0401 0.1047
C4 -0.0312 -0.0589 -0.0139
N5 -0.1761 -0.0633 -0.0300
C6 0.0270 -0.0468 -0.1547
O7 -0.0189 -0.1514 -0.2371
H8 -0.0083 0.2150 0.2009
H9 -0.1584 0.1467 0.1186
H10 0.2006 -0.0599 0.1379
H11 0.2298 0.0613 0.0146
H12 0.2015 0.1114 0.1812
H13 -0.0007 -0.1567 0.0247
H14 -0.2215 -0.0897 0.0564
H15 -0.2112 0.0283 -0.0552
H16 -0.0012 0.0512 -0.1955
H17 0.1356 -0.0526 -0.1529
H18 -0.1117 -0.1629 -0.2134

Bonds of each atom but hydrogen, with their lengths:
C1: C2 0.1334, H8 0.1080, H9 0.1081
C2: C1 0.1334, C3 0.1503, C4 0.1512
C3: C2 0.1503, H10 0.1092, H11 0.1091, H12 0.1086
C4: C2 0.1512, N5 0.1459, C6 0.1528, H13 0.1095
N5: C4 0.1459, H14 0.1011, H15 0.1013
C6: C4 0.1528, O7 0.1408, H16 0.1098, H17 0.1088
O7: C6 0.1408, H18 0.0965

Double bond: C1=C2

C4 [C@@H]: H13, N5, C6 clockwise seen from C2

SMILES: C=C(C)[C@@H](N)CO

---

atom x y z
C1 0.3908 0.0030 0.1528
C2 0.2701 0.0098 0.0636
C3 0.2102 -0.1070 0.0160
C4 0.1000 -0.1018 -0.0681
C5 0.0463 0.0210 -0.1075
C6 -0.0754 0.0246 -0.1964
C7 -0.1944 -0.0375 -0.1262
O8 -0.2471 -0.1392 -0.1665
C9 -0.2404 0.0326 -0.0045
C10 -0.3475 -0.0072 0.0655
O11 -0.3872 0.0614 0.1754
C12 -0.4290 -0.1213 0.0334
N13 -0.5059 -0.2075 0.0245
C14 0.1055 0.1375 -0.0599
C15 0.2161 0.1319 0.0244
H16 0.4076 0.0979 0.2034
H17 0.3792 -0.0745 0.2285
H18 0.4804 -0.0206 0.0952
H19 0.2500 -0.2032 0.0457
H20 0.0546 -0.1935 -0.1037
H21 -0.0994 0.1280 -0.2219
H22 -0.0593 -0.0313 -0.2884
H23 -0.1868 0.1199 0.0301
H24 -0.4646 0.0192 0.2136
H25 0.0652 0.2337 -0.0891
H26 0.2608 0.2237 0.0601

Bonds of each atom but hydrogen, with their lengths:
C1: C2 0.1502, H16 0.1089, H17 0.1090, H18 0.1091
C2: C1 0.1502, C3 0.1396, C15 0.1391
C3: C2 0.1396, C4 0.1387, H19 0.1083
C4: C3 0.1387, C5 0.1397, H20 0.1083
C5: C4 0.1397, C6 0.1508, C14 0.1391
C6: C5 0.1508, C7 0.1515, H21 0.1092, H22 0.1088
C7: C6 0.1515, O8 0.1214, C9 0.1478
O8: C7 0.1214
C9: C7 0.1478, C10 0.1340, H23 0.1081
C10: C9 0.1340, O11 0.1355, C12 0.1438
O11: C10 0.1355, H24 0.0961
C12: C10 0.1438, N13 0.1159
N13: C12 0.1159
C14: C5 0.1391, C15 0.1392, H25 0.1083
C15: C2 0.1391, C14 0.1392, H26 0.1082

Double bonds: C7=O8, C9=C10
Triple bond: C12#N13
Aromatic bonds: C2:C3, C2:C15, C3:C4, C4:C5, C5:C14, C14:C15

C9=C10 E: C7 and O11 on opposite sides

SMILES: Cc1ccc(CC(=O)/C=C(/O)C#N)cc1